# Computed reaction enthalpies from bond strengths (isolated molecules, 298.15 K, bond dissociation enthalpies in kJ/mol, from a machine-learned potential, ±3 kJ/mol)

c1ccc(CC2CCCCC2C2CC2)cc1 + N -> NCC1CCCCC1C1CC1 + c1ccccc1; broken C-C in c1ccc(CC2CCCCC2C2CC2)cc1 432, N-H in N 449; formed C-N in NCC1CCCCC1C1CC1 357, C-H in c1ccccc1 471; ΔH 881 - 828 = 53 kJ/mol